**Bonds broken and formed (calculated, gas phase, 298.15 K, bond dissociation enthalpies in kJ/mol, ±2 kJ/mol)**

C#CCOC(=O)CC + Br → C#CCOC(=O)C(C)Br + [H][H]
Broken: C-H in C#CCOC(=O)CC 391.4, Br-H in Br 364.7
Formed: C-Br in C#CCOC(=O)C(C)Br 255.3, H-H in [H][H] 435.4
ΔH = 756.1 - 690.7 = 65.4 kJ/mol